## Geometry (computed, gas phase, Å, at the energy minimum)

20
C9H10O
C 1.131 -1.002 -1.336
C -1.337 -1.012 1.471
H 2.723 -0.662 -2.822
C 1.872 -0.221 -2.320
C -0.757 -1.235 0.277
H -1.247 0.012 3.374
H -2.084 -1.710 1.829
H -0.704 2.168 2.612
C 0.380 -0.374 -0.194
H 1.869 0.859 -2.247
C -1.058 0.129 2.314
H -0.283 1.279 -1.539
H 1.077 -0.257 0.646
H 1.461 -2.020 -1.152
H -1.097 -2.044 -0.357
C -0.203 0.972 -0.505
C -0.743 1.377 1.873
H -0.969 2.774 0.241
O 0.607 -0.805 -2.651
C -0.638 1.772 0.487
SMILES: C1=CC=CC([C@@H]2CO2)C=C1

22
C10H12
H -0.006 2.929 1.163
H 0.229 -2.251 1.850
H -0.947 -1.587 0.706
C 0.872 1.417 0.058
H 0.093 -0.528 -2.599
H -2.168 -0.127 -2.280
C -2.156 0.783 -0.336
H 1.850 0.115 -1.260
H -0.203 -0.535 1.894
C -1.582 1.594 0.578
C 0.933 0.094 -0.667
H 2.339 -2.672 0.892
C -0.198 -0.095 -1.649
C -1.506 0.159 -1.471
H -3.226 0.634 -0.264
C -0.195 2.012 0.618
H 1.826 1.921 0.162
C 1.091 -1.087 0.278
C 2.203 -1.826 0.232
C -0.018 -1.386 1.239
H 3.000 -1.605 -0.465
H -2.231 2.042 1.320
SMILES: C=C(C)C1C=CC=CC=C1

18
C8H10
C -2.057 -0.476 0.398
H 2.399 0.646 -1.715
H -1.959 -2.537 0.063
H 0.383 -2.764 0.774
C -1.475 0.787 0.792
C 0.598 0.435 -0.536
H 1.515 2.155 -1.474
H -2.080 1.425 1.424
C 0.969 -0.859 0.130
C 1.814 1.221 -0.999
C -1.374 -1.638 0.218
H 0.165 2.110 0.874
H 2.457 1.463 -0.152
H 2.009 -1.026 0.387
H -0.038 0.196 -1.395
C 0.050 -1.808 0.389
C -0.239 1.197 0.450
H -3.139 -0.528 0.373
SMILES: CC1C=CC=CC=C1

29
C14H14O
H 0.521 -2.372 0.847
C -2.843 -2.795 1.462
C -1.440 -3.054 1.232
H -3.523 -3.624 1.310
C 0.150 0.098 -0.067
H 2.253 3.565 -3.093
H -2.961 0.022 3.302
C -0.530 -2.116 0.908
H -0.936 0.467 -1.871
C 2.193 1.598 -1.275
C 2.370 1.068 0.005
H -1.798 -0.764 -0.105
H 2.922 2.078 -3.808
H 1.515 -0.073 1.589
C 0.999 1.380 -1.951
C 1.361 0.330 0.595
C -3.357 -1.659 2.003
H -1.109 -4.079 1.349
C -1.441 -0.100 1.868
H 0.834 1.777 -2.940
H 3.306 1.248 0.515
C 3.085 2.859 -3.063
H 4.010 3.380 -3.282
H -4.412 -1.658 2.246
C -0.009 0.632 -1.337
H -0.870 0.705 2.313
C -2.586 -0.517 2.440
O 3.242 2.309 -1.771
C -0.945 -0.705 0.580
SMILES: COc1ccc(C2C=CC=CC=C2)cc1

21
C8H10O2S
O 1.681 -1.770 -1.761
C -0.259 1.754 0.905
H 2.050 -2.162 1.014
H -1.017 -0.506 -2.476
C 0.439 1.630 -0.238
C -1.851 -0.454 -0.573
C -0.870 -0.188 -1.453
H 0.863 0.805 -2.134
C -1.232 0.848 1.477
C 0.449 0.466 -1.180
H -2.706 -0.995 -0.962
H -1.474 1.017 2.519
H 1.104 2.439 -0.507
C 1.268 -1.442 0.783
H 1.231 -0.659 1.534
C -1.927 -0.114 0.832
H -0.074 2.653 1.480
H 0.309 -1.938 0.671
S 1.739 -0.738 -0.765
O 2.952 0.004 -0.569
H -2.676 -0.648 1.403
SMILES: CS(=O)(=O)C1C=CC=CC=C1

27
C10H16Si
H 2.822 -0.544 0.168
C 1.535 -1.012 1.731
C 0.482 1.736 0.830
H -1.228 0.249 3.359
C -1.165 1.299 -2.129
H 0.062 -1.700 3.154
C 1.856 -0.337 0.614
H -0.176 -1.658 -3.124
C -1.646 -1.070 -0.277
H 1.628 1.167 -0.837
H -2.370 -1.475 -0.988
H -0.434 1.895 -2.678
H -0.515 2.416 2.521
C -0.407 0.267 2.651
H -2.181 -0.440 0.433
C 0.528 -1.242 -2.402
C 0.991 0.667 -0.099
H 2.245 -1.749 2.086
Si -0.348 -0.105 -1.204
H 1.304 -0.715 -2.960
C -0.155 1.538 1.997
H -1.209 -1.901 0.275
H -1.891 0.917 -2.848
H 0.630 2.762 0.512
C 0.335 -0.854 2.534
H 0.998 -2.074 -1.877
H -1.693 1.963 -1.443
SMILES: C[Si](C)(C)C1C=CC=CC=C1